Electron affinities of radicals, calculated (isolated molecules, 298.15 K, machine-learned potential, ±2 kJ/mol)

radical	anion	electron affinity (kJ/mol)
N#C[CH]SC[N+](=O)[O-]	N#C[CH-]SC[N+](=O)[O-]	249
COC([O])(CCl)CP(C)C	COC([O-])(CCl)CP(C)C	299